# Computed conformers of C=C[C@H](S/C=C/C(C)C)c1cccs1 (gas phase, atoms numbered as in the SMILES, hydrogens last, from a machine-learned potential, ±0.1 kcal/mol)

conformer	shape	energy above the lowest (kcal/mol)
1	C1-C2-C3-S4 -118°; C2-C3-S4-C5 -71°; C3-S4-C5-C6 131°; C5-C6-C7-C8 -122°; C2-C3-C10-C11 -11°	0.00
2	C1-C2-C3-S4 -113°; C2-C3-S4-C5 62°; C3-S4-C5-C6 137°; C5-C6-C7-C8 -115°; C2-C3-C10-C11 -115°	0.02
3	C1-C2-C3-S4 -112°; C2-C3-S4-C5 61°; C3-S4-C5-C6 -129°; C5-C6-C7-C8 120°; C2-C3-C10-C11 -116°	0.44
4	C1-C2-C3-S4 123°; C2-C3-S4-C5 -57°; C3-S4-C5-C6 -138°; C5-C6-C7-C8 -121°; C2-C3-C10-C11 72°	0.61
5	C1-C2-C3-S4 -116°; C2-C3-S4-C5 -76°; C3-S4-C5-C6 -113°; C5-C6-C7-C8 -118°; C2-C3-C10-C11 -171°	0.97